Bond strengths (calculated, isolated molecules, 298.15 K, ±0.02 eV)

Cc1ccc(C2C=CCC=C2)cc1

bond: radicals formed | bond dissociation enthalpy (eV)
C-C: methyl radical, [CH3] + [c]1ccc(C2C=CCC=C2)cc1 | 4.477
C-C: Cc1cc[c]cc1 + [CH]1C=CCC=C1 | 3.402
C-H: [CH2]c1ccc(C2C=CCC=C2)cc1 + hydrogen atom, [H] | 3.870
C-H: Cc1[c]cc(C2C=CCC=C2)cc1 + hydrogen atom, [H] | 4.866
C-H: Cc1c[c]c(C2C=CCC=C2)cc1 + hydrogen atom, [H] | 4.875
C-H: Cc1ccc([C]2C=CCC=C2)cc1 + hydrogen atom, [H] | 3.046
C-H: Cc1ccc(C2[C]=CCC=C2)cc1 + hydrogen atom, [H] | 4.787
C-H: Cc1ccc(C2C=[C]CC=C2)cc1 + hydrogen atom, [H] | 4.754
C-H: Cc1ccc(C2C=C[CH]C=C2)cc1 + hydrogen atom, [H] | 3.291

C=CC(CN)C(=O)NCOC(C)=O

C-C: vinyl radical, [CH]=C + CC(=O)OCNC(=O)[CH]CN | 4.093
C-C: C=C[CH]C(=O)NCOC(C)=O + [CH2]N | 2.871
C-N: [CH2]C(C=C)C(=O)NCOC(C)=O + amino radical, [NH2] | 3.753
C-C: C=C[CH]CN + CC(=O)OCN[C]=O | 3.249
C-N: C=CC([C]=O)CN + CC(=O)OC[NH] | 4.320
C-N: C=CC(CN)C([NH])=O + [CH2]OC(C)=O | 4.326
C-O: [CH2]NC(=O)C(C=C)CN + CC([O])=O | 3.677
C-O: C=CC(CN)C(=O)NC[O] + acetyl radical, C[C]=O | 4.333
C-C: C=CC(CN)C(=O)NCO[C]=O + methyl radical, [CH3] | 4.039
C-H: [CH]=CC(CN)C(=O)NCOC(C)=O + hydrogen atom, [H] | 4.841
C-H: C=[C]C(CN)C(=O)NCOC(C)=O + hydrogen atom, [H] | 4.668
C-H: C=C[C](CN)C(=O)NCOC(C)=O + hydrogen atom, [H] | 3.610
C-H: C=CC([CH]N)C(=O)NCOC(C)=O + hydrogen atom, [H] | 3.958
N-H: C=CC(C[NH])C(=O)NCOC(C)=O + hydrogen atom, [H] | 4.374
N-H: C=CC(CN)C(=O)[N]COC(C)=O + hydrogen atom, [H] | 4.839
C-H: C=CC(CN)C(=O)N[CH]OC(C)=O + hydrogen atom, [H] | 4.211
C-H: [CH2]C(=O)OCNC(=O)C(C=C)CN + hydrogen atom, [H] | 4.268

O=C1C=CC=CC1c1ccncc1

C-C: O=C1[CH]C=CC=C1 + [c]1ccncc1 | 3.034
C-H: O=C1[C]=CC=CC1c1ccncc1 + hydrogen atom, [H] | 4.933
C-H: O=C1C=[C]C=CC1c1ccncc1 + hydrogen atom, [H] | 4.784
C-H: O=C1C=C[C]=CC1c1ccncc1 + hydrogen atom, [H] | 4.874
C-H: O=C1C=CC=[C]C1c1ccncc1 + hydrogen atom, [H] | 4.790
C-H: O=C1C=CC=C[C]1c1ccncc1 + hydrogen atom, [H] | 2.819
C-H: O=C1C=CC=CC1c1[c]cncc1 + hydrogen atom, [H] | 4.903
C-H: O=C1C=CC=CC1c1c[c]ncc1 + hydrogen atom, [H] | 4.648

C#CCC(C)(C)CN

C-C: [C]#C + [CH2]C(C)(C)CN | 5.499
C-C: C#C[CH2] + C[C](C)CN | 3.377
C-C: C#CC[C](C)CN + methyl radical, [CH3] | 3.870
C-C: C#CC[C](C)C + [CH2]N | 3.538
C-N: C#CCC([CH2])(C)C + amino radical, [NH2] | 3.773
C-H: [C]#CCC(C)(C)CN + hydrogen atom, [H] | 5.764
C-H: C#C[CH]C(C)(C)CN + hydrogen atom, [H] | 3.898
C-H: C#CCC([CH2])(C)CN + hydrogen atom, [H] | 4.440
C-H: C#CCC(C)(C)[CH]N + hydrogen atom, [H] | 4.037
N-H: C#CCC(C)(C)C[NH] + hydrogen atom, [H] | 4.299